Geometry, computed (isolated molecules, Å, at the energy minimum):

C(=N/c1nnon1)/[C@]12CCN[C@H]1SC[C@H]1CCCC[C@H]12, C13H19N5OS

Rotational constants (GHz): 0.460, 0.308, 0.220

39
C(=N/c1nnon1)/[C@]12CCN[C@H]1SC[C@H]1CCCC[C@H]12
H -2.3458 -0.5417 -3.5328
C -0.6272 0.8732 1.0837
H 0.1556 -2.3732 -2.2200
H -0.6494 1.8590 0.6107
C -1.3452 -2.6173 0.6848
N -0.2781 -0.1935 -3.4302
N -2.5097 -2.0557 0.8371
C -0.2735 -2.0023 -1.2921
H 1.7328 1.4553 3.5590
H 2.9391 1.8978 -0.7436
C 1.3527 1.4591 2.5368
H 2.3102 -0.3278 -0.2718
C -1.6575 0.1564 -3.0594
N -0.7106 -2.9069 -0.5052
H -0.7251 1.6665 3.0897
H 0.0461 0.2572 -4.2735
C 1.7044 0.4312 0.2310
C 0.5718 0.0447 -2.2964
C -0.0971 0.9881 2.5112
H -1.8041 1.0395 -1.0952
H 1.5413 2.5892 0.0711
H -1.9282 1.1674 -3.3696
H -2.4783 -0.5839 -1.1567
N -1.6666 -2.7674 2.7821
H 3.2583 0.9668 1.6357
H 1.4010 2.4959 2.1955
H 0.3192 -0.9952 0.8746
N -0.8332 -3.0654 1.8955
O -2.7468 -2.1417 2.1802
H 2.2938 -0.4217 2.1075
H 1.5137 -0.4934 -2.4120
S 0.9366 1.8239 -2.0801
H -0.1659 0.0071 2.9923
H -1.6542 0.5067 1.1026
C -1.6790 0.0513 -1.5263
C 2.2389 0.5753 1.6620
C 0.2549 -0.0812 0.2788
C -0.2769 -0.4904 -1.1295
C 1.8821 1.7469 -0.5278

C(=N/c1nnon1)/[C@]12CCN[C@H]1SC[C@@H]1CCCC[C@@H]12, C13H19N5OS

Rotational constants (GHz): 0.490, 0.265, 0.210

39
C(=N/c1nnon1)/[C@]12CCN[C@H]1SC[C@@H]1CCCC[C@@H]12
H 1.1154 -2.1412 -0.3056
H 1.2933 2.6200 -2.5490
H -0.6295 3.6617 -1.2844
H 3.2064 -0.7034 0.0523
C 0.6409 0.7506 -2.0376
C -3.2438 -0.6086 -0.4642
S 2.1918 -0.1398 -1.9779
H 2.7972 0.5040 2.4026
H -0.5834 -2.3115 0.1101
C 0.7053 -2.2000 1.8206
H 1.2683 1.5013 0.6922
H -1.0268 1.9207 0.3089
H 0.2579 0.5404 -3.0483
N -2.4824 -1.1208 -1.4918
N 0.7796 2.1761 -1.7990
N -2.9974 -0.7102 0.8110
N -4.9903 0.2243 0.4152
H -0.5735 -0.0404 1.0815
C 1.8566 0.0196 2.1296
C 1.4625 0.4281 0.7047
C 0.3422 -1.8065 0.3897
H -0.1292 -1.9320 2.4755
O -4.1076 -0.1852 1.4055
C -0.5949 2.6483 -1.6785
C -1.2000 1.6216 -0.7240
C 2.6415 0.1777 -0.2482
H -2.2740 1.5391 -0.8694
H -1.1284 2.6295 -2.6384
H 0.8286 -3.2815 1.8902
H -0.7609 -1.3205 -2.4689
C -0.4380 0.2952 -1.0081
H 2.1637 -1.7322 3.3441
H 3.3147 1.0319 -0.2149
H 2.8252 -1.8722 1.7337
C 0.1652 -0.2865 0.3133
N -4.4856 -0.0389 -0.7006
H 1.0946 0.3974 2.8172
C -1.2741 -0.7625 -1.6866
C 1.9690 -1.4937 2.2976

C(=N/c1nnon1)/[C@]12CCN[C@@H]1SC[C@H]1CCCC[C@@H]12, C13H19N5OS

Rotational constants (GHz): 0.465, 0.275, 0.197

39
C(=N/c1nnon1)/[C@]12CCN[C@@H]1SC[C@H]1CCCC[C@@H]12
H 3.2227 0.2183 1.8519
C -1.1229 1.2741 -1.4918
H 2.0602 0.9265 -0.3674
C 1.2848 -0.1311 2.7091
C -1.9651 -0.6037 -0.4439
C 0.1517 0.5340 0.5547
C -0.6051 0.0604 -0.7006
H 0.9294 -0.1357 -2.2565
N -1.6645 -4.5735 -0.9434
H 1.7478 3.3443 -0.7839
C 0.6193 -0.6250 1.4314
C 1.9952 1.9496 1.5133
H -2.6744 -1.3426 -2.3783
N -1.9644 0.6459 -2.4845
N -1.3299 -3.6465 -1.7195
O -0.8296 -4.5515 0.1564
H -1.9236 -1.6359 -0.1124
N 0.4290 -1.9983 -1.7898
H 0.1708 3.2946 -0.0004
H 1.6170 -0.9809 3.3061
H -3.7505 -0.1679 -1.6154
C -2.7053 -0.4310 -1.7831
H -0.2253 -1.2731 1.6699
C 0.2897 -0.7432 -1.6233
H -0.5777 1.1204 1.1323
H 2.9136 1.1639 3.2984
H 1.2821 2.5612 2.0771
C 0.8877 2.7067 -0.5803
H -2.5773 1.3038 -2.9434
H 1.3299 -1.2408 0.8732
C 2.4546 0.7870 2.3836
H -2.4633 -0.0352 0.3433
H 2.8384 2.5976 1.2646
H 0.5537 0.4162 3.3121
H -1.6741 1.9056 -0.7774
N 0.0617 -3.5218 0.0144
C -0.2670 -2.9804 -1.1231
C 1.3206 1.4805 0.2218
S 0.1601 2.3278 -2.1950